Computed heats of reaction (gas phase, 298.15 K, ±0.9 kcal/mol)

reaction	type	heat of reaction (kcal/mol)	ΔG (kcal/mol)
O=C(OCc1ccccc1)c1cccc(S)c1 + ClCl (chlorine) → O=C(OCc1ccccc1)c1cc(S)ccc1Cl + Cl (hydrogen chloride)	chlorination of the aromatic ring	-23.9	-23.4
O=C(OCc1ccccc1)c1cccc(S)c1 + C (methane) → COC(=O)c1cccc(S)c1 + Cc1ccccc1 (toluene)	exchange of groups with methane	4.1	0.2
O=CCOC(=O)c1cccc(-c2ccccc2)c1 + ClCl (chlorine) → O=CCOC(=O)c1cccc(-c2ccc(Cl)cc2)c1 + Cl (hydrogen chloride)	chlorination of the aromatic ring	-29.2	-28.4
O=CCOC(=O)c1cccc(-c2ccccc2)c1 + O (water) → O=C(O)c1cccc(-c2ccccc2)c1 + O=CCO	hydrolysis of the C(=O)-O bond	0.7	-0.8
O=CCOC(=O)c1cccc(C(=O)O)c1 + C (methane) → C=O (formaldehyde) + CCOC(=O)c1cccc(C(=O)O)c1	exchange of groups with methane	6.8	5.0
O=CCOC(=O)c1cccc(C(=O)O)c1 + CN (methylamine) → CNC(=O)c1cccc(C(=O)OCC=O)c1 + O (water)	condensation of the acid with methylamine	-5.6	-5.3
O=CCOC(=O)c1cccc(C(F)(F)F)c1 + O[N+](=O)[O-] (nitric acid) → O=CCOC(=O)c1ccc([N+](=O)[O-])c(C(F)(F)F)c1 + O (water)	nitration of the aromatic ring with nitric acid	-21.0	-19.2
O=CCOC(=O)c1cccc(C(F)(F)F)c1 + C#N (hydrogen cyanide) → N#CC(O)COC(=O)c1cccc(C(F)(F)F)c1	addition of hydrogen cyanide to the carbonyl group	-15.0	-3.2
O=CCOC(=O)c1cccc(C2CC2)c1 + O[N+](=O)[O-] (nitric acid) → O=CCOC(=O)c1cc(C2CC2)cc([N+](=O)[O-])c1 + O (water)	nitration of the aromatic ring with nitric acid	-30.0	-28.4
O=CCOC(=O)c1cccc(C2CC2)c1 + O (water) → O=C(OCC(O)O)c1cccc(C2CC2)c1	hydration of the carbonyl group	-9.3	2.8
O=CCOC(=O)c1cccc(CO)c1 + NO (hydroxylamine) → O=C(OCC=NO)c1cccc(CO)c1 + O (water)	oxime formation	-13.5	-12.0
O=CCOC(=O)c1cccc(CO)c1 + O[N+](=O)[O-] (nitric acid) → O=CCOC(=O)c1cc(CO)cc([N+](=O)[O-])c1 + O (water)	nitration of the aromatic ring with nitric acid	-29.3	-27.8
O=CCOC(=O)c1cccc(Cl)c1 + O[N+](=O)[O-] (nitric acid) → O=CCOC(=O)c1ccc([N+](=O)[O-])c(Cl)c1 + O (water)	nitration of the aromatic ring with nitric acid	-22.2	-20.8
O=CCOC(=O)c1cccc(Cl)c1 + CN (methylamine) → CN=CCOC(=O)c1cccc(Cl)c1 + O (water)	imine formation with methylamine	-5.8	-4.6
O=Cc1cccc(C(=O)OCCl)c1 + CO (methanol) → COC(O)c1cccc(C(=O)OCCl)c1	addition of methanol to the carbonyl group	-8.8	3.9
O=Cc1cccc(C(=O)OCCl)c1 + C (methane) → Cc1cccc(C=O)c1 + O=COCCl	exchange of groups with methane	11.2	7.7
O=Cc1cccc(C(=O)OCS)c1 + ClCl (chlorine) → O=Cc1cccc(C(=O)OC(S)Cl)c1 + Cl (hydrogen chloride)	chlorination of a saturated carbon	-25.1	-24.5
O=Cc1cccc(C(=O)OCS)c1 + ClCl (chlorine) → O=Cc1cc(Cl)cc(C(=O)OCS)c1 + Cl (hydrogen chloride)	chlorination of the aromatic ring	-28.1	-27.5
O=Cc1cccc(C(=O)OC[N+](=O)[O-])c1 + O[N+](=O)[O-] (nitric acid) → O=Cc1cc(C(=O)OC[N+](=O)[O-])ccc1[N+](=O)[O-] + O (water)	nitration of the aromatic ring with nitric acid	-22.1	-20.6
O=Cc1cccc(C(=O)OC[N+](=O)[O-])c1 + C (methane) → Cc1cccc(C=O)c1 + O=COC[N+](=O)[O-]	exchange of groups with methane	10.0	6.5
O=Cc1cccc(C(=O)OCc2ccccc2)c1 + NO (hydroxylamine) → O=C(OCc1ccccc1)c1cccc(C=NO)c1 + O (water)	oxime formation	-12.7	-11.3
O=Cc1cccc(C(=O)OCc2ccccc2)c1 + [H][H] (hydrogen) → O=C(OCc1ccccc1)c1cccc(CO)c1	hydrogenation of the C=O bond	-14.1	-5.7
BrCC=Cc1cccc(Br)c1 + [H][H] (hydrogen) → BrCCCc1cccc(Br)c1	hydrogenation of the C=C bond	-27.9	-18.5
BrCC=Cc1cccc(Br)c1 + Br (hydrogen bromide) → BrCCC(Br)c1cccc(Br)c1	addition of hydrogen bromide to the C=C bond	-15.1	-3.5